# Calculated geometry and vibrations (isolated molecules, Å, at the energy minimum)

## CC[C@@H]1C(=O)OC[C@H]1C(=O)OC, C8H12O4

24
C8H12O4
H 1.3128 -0.8690 3.0234
H -1.9173 0.3274 -1.9602
C -0.1938 -0.3268 -0.8114
H 0.5606 -2.2749 1.0786
C 0.7572 -0.4371 2.1931
C -1.2220 -0.5117 -1.9324
C 0.1648 1.1248 -0.6339
H -0.7452 -1.9903 2.2060
H -0.7743 -0.6580 -2.9104
O -0.6073 1.9727 -0.2648
H 0.1278 0.3618 2.5860
H 1.4814 0.0112 1.5116
C 1.8391 2.7379 -0.8105
O -2.3646 -2.8954 0.2481
C -0.9398 -0.9188 0.3818
H 1.7407 3.0483 0.2263
H 0.7047 -0.9057 -1.0234
H 2.8743 2.7747 -1.1274
H -1.6080 -0.1493 0.7836
O -1.9423 -1.7036 -1.5990
C -1.8272 -1.9635 -0.2713
C -0.0833 -1.4967 1.4949
H 1.2194 3.3754 -1.4346
O 1.4424 1.3666 -0.9538

Harmonic vibrations (cm^-1): 31, 55, 89, 110, 151, 158, 178, 212, 248, 255, 296, 332, 346, 403, 549, 569, 645, 714, 754, 759, 793, 881, 899, 958, 971, 1019, 1053, 1072, 1080, 1100, 1139, 1174, 1186, 1202, 1208, 1227, 1247, 1281, 1294, 1326, 1348, 1389, 1396, 1422, 1426, 1481, 1496, 1498, 1507, 1510, 1519, 1530, 1794, 1852, 3030, 3035, 3045, 3067, 3068, 3089, 3092, 3113, 3122, 3145, 3152, 3185
Zero-point energy: 522.0 kJ/mol
Entropy at 298.15 K (vibrations below 60 cm^-1 counted as 60): 459.2 J/(mol K)
Rotational constants (GHz): 1.548, 0.653, 0.511

## C[S@@](=O)/C(=C/C(N)=O)C1CC1, C7H11NO2S

22
C7H11NO2S
C 0.3265 -2.1319 -1.2245
H -0.5607 3.8256 0.8109
C 0.3022 -0.6294 -1.0575
O 0.7031 2.2028 -1.5842
O -1.5779 -0.1545 2.4409
H -0.7919 1.6266 1.3364
H 1.2670 -1.9781 1.3661
H 0.4296 -2.2273 2.9274
C -0.3245 1.3374 0.4005
H -0.4927 -1.1634 -3.0582
C -0.2357 0.0268 0.1491
H 0.2009 4.4362 -0.6204
N -0.0608 3.6608 -0.0406
S -0.9422 -1.0293 1.4294
H 1.1798 -2.5431 -1.7415
C 0.1556 2.4032 -0.5133
H -1.6911 -1.3735 -1.6975
C 0.6442 -1.5200 2.1302
C -0.6568 -1.3193 -2.0039
H 1.0894 -0.0716 -1.5382
H -0.0723 -2.7576 -0.4402
H 1.1081 -0.6205 2.5292

Harmonic vibrations (cm^-1): 35, 44, 101, 121, 145, 154, 171, 212, 231, 250, 278, 348, 356, 418, 466, 566, 600, 612, 687, 733, 750, 787, 838, 869, 892, 910, 940, 955, 977, 1003, 1056, 1090, 1093, 1117, 1134, 1178, 1206, 1227, 1311, 1328, 1358, 1439, 1459, 1469, 1474, 1511, 1626, 1682, 1748, 3050, 3147, 3148, 3151, 3159, 3167, 3215, 3234, 3249, 3613, 3754
Zero-point energy: 459.6 kJ/mol
Entropy at 298.15 K (vibrations below 60 cm^-1 counted as 60): 463.2 J/(mol K)
Rotational constants (GHz): 1.214, 0.755, 0.528

## C[S@@](=O)/C(=C\C(N)=O)C1CC1, C7H11NO2S

22
C7H11NO2S
S -1.7568 0.4652 0.9686
C -0.1527 -0.8599 -0.8789
N -0.7596 -3.0768 -1.5540
H -1.4637 0.0602 3.2616
C -0.8017 -0.0567 2.4067
H -0.4032 -2.8545 -2.4634
H 1.7192 2.5466 -1.8278
H 2.1532 0.7276 0.6451
H 0.0532 0.6094 2.5002
H 0.6068 -0.8845 -1.6515
H 1.8900 0.7382 -1.8311
O -1.9489 1.9284 1.1245
H 2.0329 2.5508 0.6810
H -0.2317 2.4264 -0.2994
C 1.5771 1.6202 -1.2937
C -0.8871 -2.1111 -0.6014
H -0.5107 -1.0950 2.2819
H -1.3292 -3.8971 -1.4524
C -0.3843 0.2854 -0.2215
C 0.3709 1.5369 -0.4061
O -1.5356 -2.2869 0.4182
C 1.7619 1.6272 0.1935

Harmonic vibrations (cm^-1): 39, 49, 106, 133, 142, 187, 196, 220, 256, 298, 307, 312, 365, 427, 479, 547, 589, 640, 650, 690, 733, 791, 841, 854, 884, 911, 958, 960, 978, 1035, 1055, 1083, 1100, 1110, 1133, 1148, 1205, 1230, 1277, 1317, 1403, 1415, 1460, 1471, 1474, 1513, 1629, 1670, 1742, 3052, 3146, 3154, 3154, 3161, 3181, 3198, 3235, 3248, 3605, 3741
Zero-point energy: 459.9 kJ/mol
Entropy at 298.15 K (vibrations below 60 cm^-1 counted as 60): 456.9 J/(mol K)
Rotational constants (GHz): 1.178, 0.824, 0.564

## N#C[C@@H]1CCC(=O)[C@@H](CN)C1, C8H12N2O

23
C8H12N2O
H -0.1519 0.5515 -2.0774
H 0.8875 -2.8958 -0.1498
C 0.8416 -0.1109 -0.2846
H -2.2703 -0.1265 0.9281
O 0.9247 -1.4535 1.7008
C -0.4293 0.2082 -1.0804
C -0.6284 2.5503 -0.3343
C -1.6793 0.7857 1.0253
H 1.9280 -0.8723 -1.9536
H -1.0057 -0.7090 -1.1997
H -2.2234 1.3936 -0.9702
C 1.6707 -1.2030 -0.9466
H 1.3514 -3.0754 -1.6988
C 0.4928 -0.4620 1.1516
H -0.6783 0.0951 2.8332
H -2.3005 1.5293 1.5222
N -0.0597 3.5557 -0.2720
H 1.4449 0.8038 -0.2285
H 0.1192 1.4409 2.0072
N 0.9023 -2.4416 -1.0535
H 2.6035 -1.3210 -0.3885
C -1.3121 1.2515 -0.3881
C -0.4278 0.5053 1.8578

Harmonic vibrations (cm^-1): 59, 83, 137, 149, 182, 252, 280, 311, 314, 355, 397, 422, 489, 584, 610, 650, 714, 750, 814, 845, 895, 902, 928, 957, 988, 1008, 1064, 1088, 1112, 1144, 1149, 1165, 1209, 1232, 1244, 1296, 1325, 1335, 1350, 1368, 1378, 1390, 1404, 1428, 1478, 1495, 1504, 1509, 1654, 1767, 2287, 3008, 3022, 3036, 3052, 3057, 3074, 3079, 3107, 3111, 3126, 3515, 3601
Zero-point energy: 515.8 kJ/mol
Entropy at 298.15 K (vibrations below 60 cm^-1 counted as 60): 420.2 J/(mol K)
Rotational constants (GHz): 1.801, 0.839, 0.709